Computed conformers of CC(C)CCC[SiH3] (gas phase, atoms numbered as in the SMILES, hydrogens last, machine-learned potential, ±0.4 kJ/mol):

conformer,shape,ΔE (kJ/mol)
1,C1-C2-C4-C5 63°; C2-C4-C5-C6 176°; C4-C5-C6-Si7 -180°,0.00
2,C1-C2-C4-C5 179°; C2-C4-C5-C6 -59°; C4-C5-C6-Si7 -175°,0.92
3,C1-C2-C4-C5 -179°; C2-C4-C5-C6 56°; C4-C5-C6-Si7 57°,1.84
4,C1-C2-C4-C5 173°; C2-C4-C5-C6 -174°; C4-C5-C6-Si7 -64°,2.19
5,C1-C2-C4-C5 61°; C2-C4-C5-C6 177°; C4-C5-C6-Si7 -71°,3.21